# Effects of one substituent (computed, isolated molecules, 298.15 K, from a machine-learned potential, ±2 kJ/mol)

## Bond dissociation enthalpy

substituent,molecule,product,bond dissociation enthalpy (kJ/mol)
2-furyl,CS(=O)(=O)NC(=O)Nc1ccco1,CS(=O)(=O)N[C]=O + [NH]c1ccco1,312
acetamido,CC(=O)NNC(=O)NS(C)(=O)=O,CC(=O)N[NH] + CS(=O)(=O)N[C]=O,340
vinyl,C=CNC(=O)NS(C)(=O)=O,C=C[NH] + CS(=O)(=O)N[C]=O,362
propargyl,C#CCNC(=O)NS(C)(=O)=O,C#CC[NH] + CS(=O)(=O)N[C]=O,417
aminomethyl,CS(=O)(=O)NC(=O)NCN,CS(=O)(=O)N[C]=O + [NH]CN,419
allyl,C=CCNC(=O)NS(C)(=O)=O,C=CC[NH] + CS(=O)(=O)N[C]=O,420
H,CS(=O)(=O)NC(N)=O,CS(=O)(=O)N[C]=O + [NH2],429

## Proton affinity

substituent,molecule,product,proton affinity (kJ/mol)
chloro,Cl[SiH2]OCCc1ccccc1,Cl[SiH2][OH+]CCc1ccccc1,812
mercapto,S[SiH2]OCCc1ccccc1,S[SiH2][OH+]CCc1ccccc1,825
H,[SiH3]OCCc1ccccc1,[SiH3][OH+]CCc1ccccc1,832
chloromethyl,ClC[SiH2]OCCc1ccccc1,ClC[SiH2][OH+]CCc1ccccc1,835
methoxycarbonyl,COC(=O)[SiH2]OCCc1ccccc1,COC(=O)[SiH2][OH+]CCc1ccccc1,848
dimethylamino,CN(C)[SiH2]OCCc1ccccc1,CN(C)[SiH2][OH+]CCc1ccccc1,863
4-aminophenyl,Nc1ccc([SiH2]OCCc2ccccc2)cc1,Nc1ccc([SiH2][OH+]CCc2ccccc2)cc1,875

substituent,molecule,product,proton affinity (kJ/mol)
cyano,CC(C)(C)c1ccc(C#N)nn1,CC(C)(C)c1ccc(C#N)n[nH+]1,903
methoxycarbonyl,COC(=O)c1ccc(C(C)(C)C)nn1,COC(=O)c1ccc(C(C)(C)C)[nH+]n1,946
H,CC(C)(C)c1cccnn1,CC(C)(C)c1cccn[nH+]1,953
vinyl,C=Cc1ccc(C(C)(C)C)nn1,C=Cc1ccc(C(C)(C)C)[nH+]n1,964
acetamido,CC(=O)Nc1ccc(C(C)(C)C)nn1,CC(=O)Nc1ccc(C(C)(C)C)[nH+]n1,965
ethyl,CCc1ccc(C(C)(C)C)nn1,CCc1ccc(C(C)(C)C)[nH+]n1,971
aminomethyl,CC(C)(C)c1ccc(CN)nn1,CC(C)(C)c1ccc(CN)n[nH+]1,975
amino,CC(C)(C)c1ccc(N)nn1,CC(C)(C)c1ccc(N)n[nH+]1,984